# Calculated conformers (isolated molecules, atoms numbered as in the SMILES, hydrogens last, from a machine-learned potential, ±0.4 kJ/mol)

## CCc1c[nH]c(C(C)(C)C)n1

| conformer | shape | energy above the lowest (kJ/mol) |
| --- | --- | --- |
| 1 | C1-C2-C3-C4 119°; N5-C6-C7-C8 162° | 0.00 |
| 2 | C1-C2-C3-C4 116°; N5-C6-C7-C8 -48° | 0.18 |
| 3 | C1-C2-C3-C4 -120°; N5-C6-C7-C8 -63° | 0.39 |
| 4 | C1-C2-C3-C4 -1°; N5-C6-C7-C8 -56° | 1.10 |

## C=C(C)/C=C(/C)c1ccc(C#N)cc1

| conformer | shape | energy above the lowest (kJ/mol) |
| --- | --- | --- |
| 1 | C1-C2-C4-C5 180°; C4-C5-C7-C8 -92° | 0.00 |
| 2 | C1-C2-C4-C5 -179°; C4-C5-C7-C8 -103° | 0.05 |
| 3 | C1-C2-C4-C5 48°; C4-C5-C7-C8 -129° | 2.34 |

## C=C(C)/C=C(\C)c1ccc(C#N)cc1

| conformer | shape | energy above the lowest (kJ/mol) |
| --- | --- | --- |
| 1 | C1-C2-C4-C5 -43°; C4-C5-C7-C8 -147° | 0.00 |
| 2 | C1-C2-C4-C5 -47°; C4-C5-C7-C8 139° | 1.29 |